# Calculated conformers of CC(C)(C)N1CCCC[C@@H](OC[C@H]2CC[C@H](C)CC2)C1 (isolated molecules, atoms numbered as in the SMILES, hydrogens last, ±0.004 eV)

conformer  shape                                                                                                                             relative energy (eV)
1          C1-C2-N5-C6 64°; C9-C10-O11-C12 -62°; C10-O11-C12-C13 -167°; O11-C12-C13-C14 176°; C12 on C13 equatorial; C17 on C16 equatorial   0.000
2          C1-C2-N5-C6 73°; C9-C10-O11-C12 -80°; C10-O11-C12-C13 174°; O11-C12-C13-C14 176°; C12 on C13 equatorial; C17 on C16 equatorial    0.029
3          C1-C2-N5-C6 -59°; C9-C10-O11-C12 -60°; C10-O11-C12-C13 -63°; O11-C12-C13-C14 -175°; C12 on C13 equatorial; C17 on C16 equatorial  0.057
4          C1-C2-N5-C6 -46°; C9-C10-O11-C12 -72°; C10-O11-C12-C13 -168°; O11-C12-C13-C14 63°; C12 on C13 equatorial; C17 on C16 equatorial   0.080
5          C1-C2-N5-C6 75°; C9-C10-O11-C12 41°; C10-O11-C12-C13 -169°; O11-C12-C13-C14 177°; C12 on C13 equatorial; C17 on C16 equatorial    0.140